## Conformers (calculated, isolated molecules, atoms numbered as in the SMILES, hydrogens last, ±0.4 kJ/mol)

### CC#C[C@@H]1COC(=O)[C@H]1[SiH3]

conformer  shape                    ΔE (kJ/mol)
1          differs in other angles  0.0
2          differs in other angles  3.1

### CC#C[C@@H]1COC(=O)[C@H]1c1ccc(OC)cc1

conformer  shape                                      ΔE (kJ/mol)
1          C7-C9-C10-C11 -149°; C12-C13-O14-C15 180°  0.0
2          C7-C9-C10-C11 -152°; C12-C13-O14-C15 180°  0.1
3          C7-C9-C10-C11 38°; C12-C13-O14-C15 -180°   0.3
4          C7-C9-C10-C11 128°; C12-C13-O14-C15 -180°  2.4
5          C7-C9-C10-C11 127°; C12-C13-O14-C15 180°   2.4

### CC#C[C@@H]1COC(=O)[C@H]1c1ccncc1

conformer  shape               ΔE (kJ/mol)
1          C7-C9-C10-C11 32°   0.0
2          C7-C9-C10-C11 11°   6.4
3          C7-C9-C10-C11 14°   6.4
4          C7-C9-C10-C11 105°  9.2

### CC(=O)[C@@H]1C(=O)OC[C@@H]1B(O)O

conformer  shape                                                                           ΔE (kJ/mol)
1          C1-C2-C4-C5 -75°; C8-C9-B10-O11 17°; C9-B10-O11-H20 -12°; C9-B10-O12-H21 -179°  0.0
2          C1-C2-C4-C5 -71°; C8-C9-B10-O11 16°; C9-B10-O11-H20 178°; C9-B10-O12-H21 -180°  3.5
3          C1-C2-C4-C5 -63°; C8-C9-B10-O11 116°; C9-B10-O11-H20 15°; C9-B10-O12-H21 178°   7.3

### CC(=O)[C@@H]1C(=O)OC[C@H]1B(O)O

conformer  shape                                                                                                          ΔE (kJ/mol)
1          C1-C2-C4-C5 -49°; C8-C9-B10-O11 2°; C9-B10-O11-H20 -179°; C9-B10-O12-H21 -1°; hydrogen bond O12-H···O3 1.94 Å  0.0
2          C1-C2-C4-C5 5°; C8-C9-B10-O11 155°; C9-B10-O11-H20 2°; C9-B10-O12-H21 -179°; hydrogen bond O11-H···O3 1.83 Å   3.2
3          C1-C2-C4-C5 29°; C8-C9-B10-O11 49°; C9-B10-O11-H20 177°; C9-B10-O12-H21 -176°                                  33.0

### CC(=O)[C@@H]1C(=O)OC[C@@H]1C(C)C

conformer  shape                                 ΔE (kJ/mol)
1          C1-C2-C4-C5 -89°; C8-C9-C10-C11 62°   0.0
2          C1-C2-C4-C5 33°; C8-C9-C10-C11 175°   8.6
3          C1-C2-C4-C5 -24°; C8-C9-C10-C11 68°   10.1
4          C1-C2-C4-C5 -147°; C8-C9-C10-C11 75°  18.9
5          C1-C2-C4-C5 33°; C8-C9-C10-C11 -57°   19.9